# Reaction energies, computed (gas phase, 298.15 K, from a machine-learned potential, ±0.6 kcal/mol)

| reaction | type | heat of reaction (kcal/mol) | Gibbs energy of reaction (kcal/mol) | log10 K |
| --- | --- | --- | --- | --- |
| NC1CCCC1F + ClCl -> NC1CCCC1(F)Cl + Cl | chlorination of a saturated carbon | -33.4 | -32.7 | 24.0 |
| NC1CCCC1F + ClCl -> NC1C(F)CCC1Cl + Cl | chlorination of a saturated carbon | -31.6 | -30.9 | 22.7 |